Proton affinities (calculated, isolated molecules, 298.15 K, machine-learned potential, ±0.4 kcal/mol)

**hydroxymethylacetylene (C#CCO)**

ion formed: atom | proton affinity (kcal/mol)
C#CC[OH2+]: O | 179.9

**methoxymethylacetylene (C#CCOC)**

C#CC[OH+]C: O | 188.8

**dimethylaminoacetylene (C#CN(C)C)**

C#C[NH+](C)C: N | 206.8

**acetamidoacetylene (C#CNC(C)=O)**

C#CNC(C)=[OH+]: O | 202.3

**acetoxyacetylene (C#COC(C)=O)**

C#COC(C)=[OH+]: O | 184.1